Calculated positions (Å), a molecule relaxed and distorted. Atoms in the order of the SMILES, hydrogens last

C#C/C=C\S[C@@H](C#CC)C=C

Relaxed:
Positions:
C1 2.68 0.17 -4.07
C2 2.20 -0.44 -3.14
C3 1.64 -1.13 -2.03
C4 1.03 -0.49 -1.01
S5 0.87 1.23 -0.93
C6 0.06 1.37 0.72
C7 -1.23 0.70 0.74
C8 -2.29 0.12 0.75
C9 -3.58 -0.56 0.74
C10 1.01 0.92 1.79
C11 0.77 -0.07 2.66
H12 3.10 0.70 -4.88
H13 1.69 -2.21 -2.02
H14 0.61 -1.06 -0.19
H15 -0.09 2.45 0.80
H16 -4.40 0.16 0.70
H17 -3.66 -1.22 -0.12
H18 -3.70 -1.16 1.65
H19 1.95 1.46 1.81
H20 1.51 -0.34 3.39
H21 -0.17 -0.61 2.64

0.34 eV higher:
Positions:
C1 2.68 0.18 -4.02
C2 2.21 -0.43 -3.14
C3 1.66 -1.12 -2.07
C4 1.05 -0.47 -1.02
S5 0.88 1.24 -0.93
C6 0.06 1.38 0.71
C7 -1.24 0.72 0.74
C8 -2.31 0.13 0.74
C9 -3.55 -0.55 0.73
C10 1.02 0.94 1.78
C11 0.77 -0.07 2.64
H12 3.09 0.71 -4.86
H13 1.71 -2.22 -2.03
H14 0.63 -1.04 -0.17
H15 -0.08 2.43 0.83
H16 -4.44 0.19 0.67
H17 -3.66 -1.21 -0.13
H18 -3.69 -1.15 1.69
H19 1.97 1.45 1.77
H20 1.52 -0.34 3.40
H21 -0.16 -0.60 2.63